Conformers, calculated (isolated molecules, atoms numbered as in the SMILES, hydrogens last, machine-learned potential, ±0.1 kcal/mol):

**NC(=O)Cc1cccc(-c2ccco2)c1**

| conformer | shape | ΔE (kcal/mol) |
| --- | --- | --- |
| 1 | H16-N1-C2-O3 3°; N1-C2-C4-C5 8°; C2-C4-C5-C6 89°; C8-C9-C10-C11 178° | 0.00 |
| 2 | H16-N1-C2-O3 180°; N1-C2-C4-C5 -6°; C2-C4-C5-C6 -90°; C8-C9-C10-C11 -1° | 0.01 |
| 3 | H16-N1-C2-O3 -3°; N1-C2-C4-C5 -2°; C2-C4-C5-C6 88°; C8-C9-C10-C11 2° | 0.03 |

**CN(C)[C@@H](O)/C=C/c1ccco1**

| conformer | shape | ΔE (kcal/mol) |
| --- | --- | --- |
| 1 | C1-N2-C4-O5 63°; N2-C4-O5-H20 73°; N2-C4-C6-C7 -143°; C6-C7-C8-C9 -180° | 0.00 |
| 2 | C1-N2-C4-O5 -71°; N2-C4-O5-H20 -44°; N2-C4-C6-C7 -120°; C6-C7-C8-C9 180° | 0.27 |
| 3 | C1-N2-C4-O5 70°; N2-C4-O5-H20 80°; N2-C4-C6-C7 18°; C6-C7-C8-C9 179° | 0.70 |
| 4 | C1-N2-C4-O5 -176°; N2-C4-O5-H20 55°; N2-C4-C6-C7 130°; C6-C7-C8-C9 179° | 0.87 |
| 5 | C1-N2-C4-O5 63°; N2-C4-O5-H20 74°; N2-C4-C6-C7 -143°; C6-C7-C8-C9 6° | 1.26 |

**CN(C)[C@@H](O)/C=C\c1ccco1**

| conformer | shape | ΔE (kcal/mol) |
| --- | --- | --- |
| 1 | C1-N2-C4-O5 -69°; N2-C4-O5-H20 -46°; N2-C4-C6-C7 99°; C6-C7-C8-C9 -180° | 0.00 |
| 2 | C1-N2-C4-O5 -62°; N2-C4-O5-H20 -73°; N2-C4-C6-C7 81°; C6-C7-C8-C9 -21° | 0.28 |
| 3 | C1-N2-C4-O5 -53°; N2-C4-O5-H20 -168°; N2-C4-C6-C7 165°; C6-C7-C8-C9 -173° | 0.55 |
| 4 | C1-N2-C4-O5 64°; N2-C4-O5-H20 51°; N2-C4-C6-C7 116°; C6-C7-C8-C9 173° | 1.13 |
| 5 | C1-N2-C4-O5 -63°; N2-C4-O5-H20 79°; N2-C4-C6-C7 -104°; C6-C7-C8-C9 -173° | 1.38 |

**Cc1ccc(C[C@@H](CN)CO)cc1**

| conformer | shape | ΔE (kcal/mol) |
| --- | --- | --- |
| 1 | C4-C5-C6-C7 68°; C5-C6-C7-C8 54°; C6-C7-C8-N9 62°; C7-C8-N9-H24 -76°; C6-C7-C10-O11 -58°; hydrogen bond O11-H···N9 1.99 Å | 0.00 |
| 2 | C4-C5-C6-C7 71°; C5-C6-C7-C8 63°; C6-C7-C8-N9 -175°; C7-C8-N9-H24 -172°; C6-C7-C10-O11 171°; hydrogen bond O11-H···N9 1.96 Å | 0.14 |
| 3 | C4-C5-C6-C7 69°; C5-C6-C7-C8 63°; C6-C7-C8-N9 -176°; C7-C8-N9-H24 71°; C6-C7-C10-O11 170°; hydrogen bond O11-H···N9 1.96 Å | 0.14 |
| 4 | C4-C5-C6-C7 76°; C5-C6-C7-C8 63°; C6-C7-C8-N9 66°; C7-C8-N9-H24 80°; C6-C7-C10-O11 -175° | 2.72 |
| 5 | C4-C5-C6-C7 102°; C5-C6-C7-C8 175°; C6-C7-C8-N9 -179°; C7-C8-N9-H24 -67°; C6-C7-C10-O11 -65° | 2.91 |

**OCCC(=S)OC(F)(F)F**

| conformer | shape | ΔE (kcal/mol) |
| --- | --- | --- |
| 1 | H11-O1-C2-C3 51°; O1-C2-C3-C4 -73°; C2-C3-C4-S5 83°; C3-C4-O6-C7 176°; C4-O6-C7-F8 -62° | 0.00 |
| 2 | H11-O1-C2-C3 -59°; O1-C2-C3-C4 80°; C2-C3-C4-S5 119°; C3-C4-O6-C7 179°; C4-O6-C7-F8 62° | 0.55 |
| 3 | H11-O1-C2-C3 -169°; O1-C2-C3-C4 63°; C2-C3-C4-S5 66°; C3-C4-O6-C7 178°; C4-O6-C7-F8 63° | 0.58 |
| 4 | H11-O1-C2-C3 178°; O1-C2-C3-C4 178°; C2-C3-C4-S5 97°; C3-C4-O6-C7 176°; C4-O6-C7-F8 -62° | 0.86 |
| 5 | H11-O1-C2-C3 -74°; O1-C2-C3-C4 -179°; C2-C3-C4-S5 99°; C3-C4-O6-C7 177°; C4-O6-C7-F8 -180° | 0.96 |

**CC(C)/C(O)=C/C(=O)Cc1ccc(F)cc1**

| conformer | shape | ΔE (kcal/mol) |
| --- | --- | --- |
| 1 | C1-C2-C4-O5 61°; C2-C4-O5-H24 -180°; C4-C6-C7-O8 0°; C6-C7-C9-C10 72°; C7-C9-C10-C11 59°; hydrogen bond O5-H···O8 1.65 Å | 0.00 |
| 2 | C1-C2-C4-O5 63°; C2-C4-O5-H24 -180°; C4-C6-C7-O8 1°; C6-C7-C9-C10 -55°; C7-C9-C10-C11 114°; hydrogen bond O5-H···O8 1.65 Å | 0.09 |
| 3 | C1-C2-C4-O5 66°; C2-C4-O5-H24 -178°; C4-C6-C7-O8 1°; C6-C7-C9-C10 67°; C7-C9-C10-C11 -114°; hydrogen bond O5-H···O8 1.65 Å | 0.21 |
| 4 | C1-C2-C4-O5 -168°; C2-C4-O5-H24 -179°; C4-C6-C7-O8 2°; C6-C7-C9-C10 74°; C7-C9-C10-C11 -116°; hydrogen bond O5-H···O8 1.65 Å | 0.21 |
| 5 | C1-C2-C4-O5 170°; C2-C4-O5-H24 179°; C4-C6-C7-O8 0°; C6-C7-C9-C10 59°; C7-C9-C10-C11 67°; hydrogen bond O5-H···O8 1.65 Å | 0.25 |